# Computed bonds broken and formed (isolated molecules, 298.15 K, bond dissociation enthalpies in kJ/mol, ±2 kJ/mol)

COC(=O)c1coc(C(=O)O)n1 + F → O=C(O)F + COC(=O)c1cocn1; broken C-C in COC(=O)c1coc(C(=O)O)n1 453.4, F-H in F 570.3; formed C-F in O=C(O)F 508.9, C-H in COC(=O)c1cocn1 499.8; ΔH 1023.7 - 1008.7 = 15.0 kJ/mol

OCc1ccc(S)[nH]1 + C → CO + Cc1ccc(S)[nH]1; broken O-C in OCc1ccc(S)[nH]1 333.1, C-H in C 438.0; formed O-C in CO 384.1, C-H in Cc1ccc(S)[nH]1 364.5; ΔH 771.1 - 748.6 = 22.5 kJ/mol